Reaction enthalpies from bond strengths, computed (gas phase, 298.15 K, bond dissociation enthalpies in kJ/mol, machine-learned potential, ±2 kJ/mol)

O=CCSSCc1cccs1 + water, O -> formic acid, O=CO + CSSCc1cccs1; broken C-C in O=CCSSCc1cccs1 326, O-H in water, O 496; formed C-O in formic acid, O=CO 457, C-H in CSSCc1cccs1 403; ΔH 822 - 860 = -38 kJ/mol